# Bond strengths of CCC(=N)OCCC(=O)O, computed (gas phase, 298.15 K, from a machine-learned potential, ±2 kJ/mol)

| bond | radicals formed | bond dissociation enthalpy (kJ/mol) |
| --- | --- | --- |
| C-O | CCC(=N)OCC[C]=O + [OH] | 460 |
| O-H | CCC(=N)OCCC([O])=O + [H] | 459 |
| C-H | [CH2]CC(=N)OCCC(=O)O + [H] | 428 |
| C-H | CCC(=N)O[CH]CC(=O)O + [H] | 413 |
| N-H | CCC(=[N])OCCC(=O)O + [H] | 412 |
| C-O | CC[C]=N + [O]CCC(=O)O | 411 |
| C-H | CCC(=N)OC[CH]C(=O)O + [H] | 399 |
| C-C | [CH2]C + N=[C]OCCC(=O)O | 395 |
| C-C | [CH2]COC(=N)CC + O=[C]O | 392 |
| C-H | C[CH]C(=N)OCCC(=O)O + [H] | 388 |
| C-C | [CH2]OC(=N)CC + [CH2]C(=O)O | 360 |
| C-C | [CH3] + [CH2]C(=N)OCCC(=O)O | 353 |
| C-O | CCC(=N)[O] + [CH2]CC(=O)O | 333 |